**Reaction thermochemistry, computed (gas phase, 298.15 K, from a machine-learned potential, ±3 kJ/mol)**

| reaction | type | reaction enthalpy (kJ/mol) | ΔG (kJ/mol) |
| --- | --- | --- | --- |
| c1ccc(CCCC2CCCC(NC3CCCCC3)C2)nc1 + chlorine (ClCl) -> Clc1cccnc1CCCC1CCCC(NC2CCCCC2)C1 + hydrogen chloride (Cl) | chlorination of the aromatic ring | -120.4 | -116.1 |
| CSCNC(=O)OCF + hydrogen peroxide (OO) -> CS(=O)CNC(=O)OCF + water (O) | oxidation of the sulfur atom with hydrogen peroxide | -218.0 | -211.1 |
| CSCNC(=O)OCF + chlorine (ClCl) -> O=C(NCSCCl)OCF + hydrogen chloride (Cl) | chlorination of a saturated carbon | -111.5 | -107.5 |
| C=CC(SC=CC(C)(C)C)C(C)(C)C + chlorine (ClCl) -> C=CC(SC=CC(C)(C)CCl)C(C)(C)C + hydrogen chloride (Cl) | chlorination of a saturated carbon | -119.6 | -115.9 |
| C=CC(SC=CC(C)(C)C)C(C)(C)C + hydrogen bromide (Br) -> CC(C)(C)C=CSC(CCBr)C(C)(C)C | addition of hydrogen bromide to the C=C bond | -66.3 | -18.4 |